**Reaction enthalpies from bond strengths, computed (isolated molecules, 298.15 K, bond dissociation enthalpies in kcal/mol, ±0.5 kcal/mol)**

CN(C)CCCCS + chloromethane (CCl) → CCCS + CN(C)CCCl; broken C-C in CN(C)CCCCS 88.0, C-Cl in chloromethane (CCl) 83.6; formed C-C in CCCS 88.8, C-Cl in CN(C)CCCl 83.9; ΔH 171.6 - 172.7 = -1.1 kcal/mol

COC(=O)CCCCF + hydrogen ([H][H]) → methanol (CO) + O=CCCCCF; broken O-C in COC(=O)CCCCF 100.6, H-H in hydrogen ([H][H]) 104.1; formed O-H in methanol (CO) 104.7, C-H in O=CCCCCF 89.4; ΔH 204.7 - 194.1 = 10.6 kcal/mol

COCCCCC(N)=O + hydrogen peroxide (OO) → COCCCO + NC(=O)CO; broken C-C in COCCCCC(N)=O 86.8, O-O in hydrogen peroxide (OO) 50.1; formed C-O in COCCCO 96.1, C-O in NC(=O)CO 92.2; ΔH 136.9 - 188.3 = -51.4 kcal/mol

CSCCCCC(C)C + hydrogen sulfide (S) → CSCCCS + isobutane (CC(C)C); broken C-C in CSCCCCC(C)C 88.6, S-H in hydrogen sulfide (S) 90.9; formed C-S in CSCCCS 75.4, C-H in isobutane (CC(C)C) 101.8; ΔH 179.5 - 177.2 = 2.3 kcal/mol